Electron affinities of radicals (computed, isolated molecules, 298.15 K, machine-learned potential, ±0.5 kcal/mol)

radical	anion	electron affinity (kcal/mol)
C=CCC([NH])CC=O	C=CCC([NH-])CC=O	32.9
C=CCC(N)[CH]C=O	C=CCC(N)[CH-]C=O	45.7
OCCC1=CC=N[N]1	OCCc1ccn[n-]1	73.9
C=CCC([NH])=N	C=CCC(=N)[NH-]	50.2